Calculated bonds broken and formed (isolated molecules, 298.15 K, bond dissociation enthalpies in kcal/mol, ±0.6 kcal/mol):

Cc1cc(C=NO)c2c(c1)CCCC2 + ClCl (chlorine) -> ON=CCl + Cc1cc(Cl)c2c(c1)CCCC2: ΔH -19.2 kcal/mol
  broken: C-C in Cc1cc(C=NO)c2c(c1)CCCC2 110.2, Cl-Cl in ClCl (chlorine) 57.8
  formed: C-Cl in ON=CCl 89.8, C-Cl in Cc1cc(Cl)c2c(c1)CCCC2 97.4